## Calculated enthalpies of isomers (isolated molecules, 298.15 K)

### C14H24O (±0.2 kcal/mol)

| isomer | ΔH relative to the lowest isomer listed (kcal/mol) |
| --- | --- |
| C1CC[C@@H]2[C@@H]3CCCC[C@H]3CO[C@@H]2CC1 | 0.0 |
| C1CC[C@@H]2[C@@H]3CCCC[C@@H]3CO[C@H]2CC1 | 1.2 |
| C1CC[C@@H]2[C@H]3CCCC[C@@H]3CO[C@@H]2CC1 | 3.0 |
| C1CC[C@@H]2[C@@H]3CCCC[C@@H]3CO[C@@H]2CC1 | 5.8 |

### C19H29NO3 (±0.3 kcal/mol)

| isomer | ΔH relative to the lowest isomer listed (kcal/mol) |
| --- | --- |
| CC(=O)[C@@H](CC[C@@H]1CCC[C@@H](C#N)C1)[C@@H]1CCC[C@H](C(=O)O)C1 | 0.0 |
| CC(=O)[C@@H](CC[C@@H]1CCC[C@H](C#N)C1)[C@@H]1CCC[C@@H](C(=O)O)C1 | 0.6 |
| CC(=O)[C@@H](CC[C@H]1CCC[C@@H](C#N)C1)[C@@H]1CCC[C@H](C(=O)O)C1 | 0.9 |
| CC(=O)[C@@H](CC[C@@H]1CCC[C@H](C#N)C1)[C@@H]1CCC[C@H](C(=O)O)C1 | 6.1 |

### C7H16N2O (±0.2 kcal/mol)

| isomer | ΔH relative to the lowest isomer listed (kcal/mol) |
| --- | --- |
| N[C@@H]1CC[C@H](CO)CNC1 | 0.0 |
| N[C@@H]1CC[C@@H](CO)CNC1 | 0.9 |

### C7H13NO (±0.19 kcal/mol)

| isomer | ΔH relative to the lowest isomer listed (kcal/mol) |
| --- | --- |
| C1CC[C@@H]2NOC[C@@H]2C1 | 0.0 |
| C1CC[C@@H]2NOC[C@H]2C1 | 0.7 |

### C13H26N2 (±0.2 kcal/mol)

| isomer | ΔH relative to the lowest isomer listed (kcal/mol) |
| --- | --- |
| CC(C)[C@@H]1CCCC[C@@]2(N)CCNC[C@@H]12 | 0.0 |
| CC(C)[C@@H]1CCCC[C@]2(N)CCNC[C@@H]12 | 0.5 |
| CC(C)[C@@H]1CCCC[C@]2(N)CCNC[C@H]12 | 3.9 |
| CC(C)[C@@H]1CCCC[C@@]2(N)CCNC[C@H]12 | 5.3 |

### C9H13NO2S (±0.6 kcal/mol)

| isomer | ΔH relative to the lowest isomer listed (kcal/mol) |
| --- | --- |
| CC(C)(C)c1cc(N)sc1C(=O)O | 0.0 |
| CC(=O)Oc1csc(C(C)(C)C)n1 | 3.3 |
| COC(=O)c1csc(C(C)(C)C)n1 | 5.5 |
| COC(=O)c1nc(C(C)(C)C)cs1 | 6.8 |
| COc1cc([C@@H](C)C(N)=O)sc1C | 14.0 |
| COC(=O)n1cccc1[C@@H](C)SC | 14.6 |
| CC(C)c1ccccc1S(N)(=O)=O | 14.6 |
| CNc1cc(C)cc(S(C)(=O)=O)c1 | 21.1 |
| CC(=O)c1sncc1C(C)(C)CO | 21.8 |
| NC(=O)[C@@H]1C[C@@H]2CO[C@@H]2S[C@H]2C[C@H]21 | 47.9 |
| C#C[C@@]1(S(N)(=O)=O)C[C@H]2CCC[C@H]21 | 67.2 |
| C=C[C@@H]1C[C@H]2[C@H](CC[C@@H]2[N+](=O)[O-])S1 | 80.9 |